## Geometry (calculated, isolated molecules, Å, at the energy minimum)

25
C8H13NO3
H -1.71 3.89 -0.05
H 3.93 -1.60 -1.19
H 0.31 -3.12 0.27
H -3.51 0.95 -0.73
C -2.47 0.65 -0.56
H -2.44 -0.12 0.21
N -1.74 1.81 -0.10
C 1.20 -2.68 0.71
C 2.28 -2.64 -0.36
O -0.13 -0.88 -0.60
H 1.56 -3.32 1.52
H -3.26 3.19 -0.51
O 0.92 -1.43 1.31
H -1.92 3.21 -1.66
C 3.11 -1.40 -0.51
C 0.21 -0.57 0.53
H 2.49 -0.60 -0.90
H 3.49 -1.08 0.46
H -2.06 0.23 -1.47
C -0.73 1.76 0.78
O 2.46 -3.64 -1.03
C -2.18 3.09 -0.61
H -0.52 2.71 1.24
C 0.03 0.70 1.20
H 0.66 0.87 2.05
SMILES: CC(=O)COC(=O)/C=C\N(C)C

18
C6H8O3S
C -2.32 -0.95 2.08
O -0.50 -0.38 -0.92
O -0.57 0.95 0.89
H 2.56 2.34 -0.68
C 2.83 1.40 -1.15
C -1.81 -1.09 0.85
C 0.46 0.51 -1.45
H -3.48 -2.94 1.95
C 1.81 0.36 -0.78
S -3.39 -2.03 2.92
H 3.82 1.09 -0.81
H -2.03 -1.95 0.23
H 2.84 1.57 -2.23
O 2.04 -0.54 -0.01
C -0.91 -0.06 0.33
H -2.05 -0.07 2.66
H 0.56 0.26 -2.51
H 0.13 1.55 -1.36
SMILES: CC(=O)COC(=O)/C=C/S

23
C7H10O5S
O 0.67 2.57 -2.85
H 2.90 0.01 0.28
S 0.29 1.90 -1.64
H -0.51 2.62 0.45
O 0.93 -1.50 0.94
H -1.37 -1.16 -0.68
H 0.37 -3.11 2.02
C -0.06 -2.14 1.76
H -0.70 -2.77 -0.89
H 2.68 1.70 -1.44
C 1.81 1.31 -0.94
H 0.46 3.88 -0.39
H -2.47 -2.56 -0.73
C -0.29 3.11 -0.50
H -1.19 3.52 -0.95
C 0.78 -0.18 0.80
O -0.64 0.81 -1.68
C 1.92 0.39 0.02
C -1.40 -2.37 1.08
O -2.32 -2.71 1.79
C -1.50 -2.21 -0.40
O -0.12 0.46 1.28
H -0.22 -1.56 2.67
SMILES: CC(=O)COC(=O)/C=C\S(C)(=O)=O

22
C7H10FNO3
O 0.35 -0.05 -0.91
O -1.70 0.32 -1.76
C -0.87 -0.01 -0.77
H 0.00 2.21 -3.96
N 0.43 -0.78 1.70
H 2.93 -0.17 2.76
F -1.59 2.95 -2.98
C 1.04 -1.15 2.89
C -0.93 -0.67 1.59
H 2.93 -1.68 3.70
H -1.87 0.53 -3.75
C -0.55 2.04 -3.03
C -1.58 -0.31 0.46
C 2.54 -1.19 2.81
H 0.97 -0.58 0.87
H -1.47 -0.89 2.51
H 2.87 -1.72 1.92
H -0.27 -0.06 -3.21
H -2.66 -0.25 0.46
C -1.08 0.64 -3.01
H 0.11 2.23 -2.18
O 0.41 -1.40 3.89
SMILES: CC(=O)N/C=C\C(=O)OCCF

32
C13H15NO3
C 1.90 0.68 1.51
C 1.73 -0.41 0.65
C 1.13 0.76 2.81
C -2.10 1.22 1.23
H -2.60 -3.77 -3.10
C -2.66 0.47 0.09
H -0.94 -0.70 -0.25
C -1.58 -2.09 -2.30
C 2.37 -0.45 -0.58
H 3.71 0.57 -1.91
H 1.08 -1.22 0.95
C 2.74 1.72 1.12
H 0.95 -0.24 3.20
C -0.21 1.45 2.62
O -0.45 -2.31 -1.93
H -0.09 2.47 2.25
H -3.31 -1.00 -2.01
H -0.78 1.49 3.55
C -2.24 -2.80 -3.45
H 2.89 2.56 1.78
H 4.05 2.49 -0.39
H -3.07 -2.25 -3.87
H 1.69 1.32 3.55
C -1.94 -0.45 -0.55
N -2.39 -1.16 -1.65
C 3.21 0.60 -0.96
H -1.49 -2.98 -4.22
H -3.66 0.77 -0.21
O -2.60 2.20 1.72
H 2.20 -1.29 -1.24
C 3.40 1.68 -0.10
O -0.94 0.68 1.66
SMILES: CC(=O)N/C=C/C(=O)OCCc1ccccc1